Computed conformers (gas phase, atoms numbered as in the SMILES, hydrogens last, ±0.4 kJ/mol):

**C=CC/C=C\C=N\CN**

| conformer | shape | ΔE (kJ/mol) |
| --- | --- | --- |
| 1 | C1-C2-C3-C4 12°; C2-C3-C4-C5 -98°; C4-C5-C6-N7 179°; C6-N7-C8-N9 -125°; N7-C8-N9-H20 -57° | 0.00 |
| 2 | C1-C2-C3-C4 -116°; C2-C3-C4-C5 -111°; C4-C5-C6-N7 179°; C6-N7-C8-N9 -125°; N7-C8-N9-H20 60° | 0.18 |
| 3 | C1-C2-C3-C4 -116°; C2-C3-C4-C5 -117°; C4-C5-C6-N7 -179°; C6-N7-C8-N9 126°; N7-C8-N9-H20 57° | 0.18 |
| 4 | C1-C2-C3-C4 -125°; C2-C3-C4-C5 115°; C4-C5-C6-N7 179°; C6-N7-C8-N9 -125°; N7-C8-N9-H20 -57° | 1.65 |
| 5 | C1-C2-C3-C4 -123°; C2-C3-C4-C5 113°; C4-C5-C6-N7 -180°; C6-N7-C8-N9 124°; N7-C8-N9-H20 -59° | 1.77 |

**COc1cc(/C=N/O)ccc1/N=N/c1ccccc1**

| conformer | shape | ΔE (kJ/mol) |
| --- | --- | --- |
| 1 | C1-O2-C3-C4 0°; C4-C5-C6-N7 -2°; C6-N7-O8-H25 179°; C10-C11-N12-N13 -13°; N12-N13-C14-C15 178° | 0.00 |
| 2 | C1-O2-C3-C4 -1°; C4-C5-C6-N7 -180°; C6-N7-O8-H25 -180°; C10-C11-N12-N13 -11°; N12-N13-C14-C15 179° | 2.59 |
| 3 | C1-O2-C3-C4 -108°; C4-C5-C6-N7 1°; C6-N7-O8-H25 -180°; C10-C11-N12-N13 3°; N12-N13-C14-C15 7° | 8.87 |

**CS[C@H]1CCC[C@H]2CCCC[C@H]2CS1**

| conformer | shape | ΔE (kJ/mol) |
| --- | --- | --- |
| 1 | C1-S2-C3-C4 163°; C6 on C7 axial; C13 on C12 equatorial | 0.00 |
| 2 | C1-S2-C3-C4 171°; C6 on C7 equatorial; C13 on C12 axial | 2.13 |
| 3 | C1-S2-C3-C4 174°; C6 on C7 equatorial; C13 on C12 axial | 2.22 |
| 4 | C1-S2-C3-C4 75°; C6 on C7 axial; C13 on C12 equatorial | 3.85 |
| 5 | C1-S2-C3-C4 50°; C6 on C7 equatorial; C13 on C12 axial | 10.59 |

**CS[C@H]1CCC[C@H]2CCCC[C@@H]2CS1**

| conformer | shape | ΔE (kJ/mol) |
| --- | --- | --- |
| 1 | C1-S2-C3-C4 171°; C6 on C7 equatorial; C13 on C12 equatorial | 0.00 |
| 2 | C1-S2-C3-C4 167°; C6 on C7 equatorial; C13 on C12 equatorial | 4.84 |
| 3 | C1-S2-C3-C4 56°; C6 on C7 equatorial; C13 on C12 equatorial | 7.68 |
| 4 | C1-S2-C3-C4 -76°; C6 on C7 equatorial; C13 on C12 equatorial | 7.69 |
| 5 | C1-S2-C3-C4 -65°; C6 on C7 equatorial; C13 on C12 equatorial | 13.00 |

**CS[C@H]1CCC[C@@H]2CCCC[C@H]2CS1**

| conformer | shape | ΔE (kJ/mol) |
| --- | --- | --- |
| 1 | C1-S2-C3-C4 173° | 0.00 |
| 2 | C1-S2-C3-C4 166° | 5.29 |
| 3 | C1-S2-C3-C4 165° | 7.53 |
| 4 | C1-S2-C3-C4 58° | 7.77 |
| 5 | C1-S2-C3-C4 169° | 8.90 |

**CS[C@H]1CCC[C@@H]2CCCC[C@@H]2CS1**

| conformer | shape | ΔE (kJ/mol) |
| --- | --- | --- |
| 1 | C1-S2-C3-C4 174°; C6 on C7 axial; C13 on C12 equatorial | 0.00 |
| 2 | C1-S2-C3-C4 58°; C6 on C7 axial; C13 on C12 equatorial | 7.65 |
| 3 | C1-S2-C3-C4 -73°; C6 on C7 axial; C13 on C12 equatorial | 10.29 |
| 4 | C1-S2-C3-C4 80°; C6 on C7 axial; C13 on C12 equatorial | 15.37 |
| 5 | C1-S2-C3-C4 166°; C6 on C7 equatorial; C13 on C12 axial | 15.65 |